# Vibrations (computed, isolated molecules, harmonic)

## FC(F)(F)O[C@@H](c1nnns1)[C@H]1CCOC1, C7H8F3N3O2S

Harmonic vibrations (cm^-1): 26, 37, 45, 54, 63, 95, 128, 187, 216, 257, 311, 323, 355, 401, 456, 498, 584, 608, 624, 644, 649, 669, 680, 727, 731, 766, 870, 889, 914, 935, 952, 970, 995, 1003, 1034, 1085, 1122, 1136, 1168, 1203, 1224, 1237, 1242, 1269, 1282, 1286, 1292, 1308, 1316, 1333, 1364, 1367, 1400, 1409, 1485, 1502, 1518, 1532, 3004, 3010, 3073, 3082, 3090, 3129, 3136, 3140
Zero-point energy: 4.553 eV
Entropy at 298.15 K (vibrations below 60 cm^-1 counted as 60): 508.2 J/(mol K)
Rotational constants (GHz): 0.533, 0.450, 0.282

## NCC/C=C/C(=O)C[N+](=O)[O-], C6H10N2O3

Harmonic vibrations (cm^-1): 32, 42, 67, 72, 120, 146, 161, 201, 246, 291, 321, 464, 469, 506, 547, 578, 648, 771, 818, 836, 871, 900, 922, 973, 1001, 1009, 1024, 1098, 1114, 1156, 1217, 1224, 1253, 1314, 1326, 1329, 1366, 1384, 1414, 1422, 1457, 1481, 1521, 1625, 1663, 1693, 1756, 3005, 3022, 3080, 3094, 3103, 3170, 3174, 3178, 3508, 3594
Zero-point energy: 4.573 eV
Entropy at 298.15 K (vibrations below 60 cm^-1 counted as 60): 460.0 J/(mol K)
Rotational constants (GHz): 2.298, 0.431, 0.392

## NCC/C=C\C(=O)C[N+](=O)[O-], C6H10N2O3

Harmonic vibrations (cm^-1): 45, 62, 64, 75, 117, 167, 198, 229, 303, 337, 396, 416, 458, 473, 589, 614, 702, 742, 793, 817, 860, 896, 907, 962, 988, 997, 1008, 1105, 1111, 1166, 1167, 1210, 1227, 1278, 1316, 1341, 1358, 1413, 1414, 1439, 1445, 1499, 1514, 1607, 1663, 1683, 1764, 2991, 3064, 3090, 3113, 3136, 3151, 3175, 3194, 3502, 3588
Zero-point energy: 4.584 eV
Entropy at 298.15 K (vibrations below 60 cm^-1 counted as 60): 449.5 J/(mol K)
Rotational constants (GHz): 1.675, 0.775, 0.670

## CN(C)c1ccc(F)c2nnc([C@@H](O)c3ccccn3)nc12, C15H14FN5O

Harmonic vibrations (cm^-1): 16, 30, 39, 80, 89, 109, 116, 150, 186, 195, 231, 240, 251, 267, 303, 320, 353, 374, 381, 405, 422, 431, 439, 479, 490, 501, 521, 572, 596, 616, 633, 636, 675, 703, 730, 744, 758, 768, 829, 842, 850, 882, 912, 926, 937, 978, 987, 1016, 1018, 1063, 1067, 1080, 1094, 1106, 1119, 1125, 1140, 1167, 1174, 1177, 1224, 1240, 1259, 1270, 1280, 1297, 1300, 1332, 1360, 1377, 1383, 1418, 1445, 1454, 1471, 1476, 1485, 1497, 1500, 1512, 1515, 1520, 1534, 1562, 1622, 1630, 1644, 1658, 2960, 2978, 3066, 3085, 3097, 3134, 3183, 3183, 3192, 3204, 3210, 3216, 3226, 3668
Zero-point energy: 7.563 eV
Entropy at 298.15 K (vibrations below 60 cm^-1 counted as 60): 575.5 J/(mol K)
Rotational constants (GHz): 0.427, 0.194, 0.159

## C#CC(O)(O)CC(F)(F)F, C5H5F3O2

Harmonic vibrations (cm^-1): 46, 111, 115, 189, 208, 306, 310, 345, 391, 404, 421, 524, 531, 544, 576, 632, 673, 675, 681, 829, 852, 921, 1026, 1054, 1130, 1176, 1213, 1286, 1332, 1367, 1379, 1457, 1471, 2184, 3100, 3160, 3460, 3812, 3816
Zero-point energy: 2.709 eV
Entropy at 298.15 K (vibrations below 60 cm^-1 counted as 60): 406.5 J/(mol K)
Rotational constants (GHz): 2.516, 0.834, 0.808

## O=C[C@@]1(CO)CNC[C@@H]2Oc3cnc(B(O)O)nc3[C@@H]21, C11H14BN3O5

Harmonic vibrations (cm^-1): 38, 59, 73, 85, 96, 129, 140, 145, 160, 196, 215, 273, 289, 322, 325, 350, 365, 380, 421, 442, 471, 492, 535, 536, 565, 575, 584, 637, 647, 654, 667, 680, 721, 740, 767, 803, 843, 869, 890, 895, 928, 941, 944, 963, 997, 1009, 1026, 1063, 1072, 1084, 1121, 1139, 1152, 1164, 1180, 1199, 1214, 1223, 1230, 1285, 1299, 1301, 1316, 1339, 1358, 1362, 1378, 1388, 1402, 1409, 1424, 1437, 1446, 1483, 1485, 1493, 1498, 1505, 1508, 1605, 1625, 1772, 2922, 3026, 3032, 3033, 3036, 3076, 3082, 3109, 3142, 3196, 3522, 3712, 3811, 3856
Zero-point energy: 7.278 eV
Entropy at 298.15 K (vibrations below 60 cm^-1 counted as 60): 551.4 J/(mol K)
Rotational constants (GHz): 0.603, 0.254, 0.203